Computed reaction energies (gas phase, 298.15 K, ±3 kJ/mol):

reaction	type	ΔH (kJ/mol)	Gibbs energy of reaction (kJ/mol)
Cc1ccncc1C#N + chlorine, ClCl -> Cc1ccnc(Cl)c1C#N + hydrogen chloride, Cl	chlorination of the aromatic ring	-121.0	-118.4
COc1ccc(-c2cncs2)cc1 + chlorine, ClCl -> COc1ccc(-c2cncs2)cc1Cl + hydrogen chloride, Cl	chlorination of the aromatic ring	-114.4	-111.8
O=Cc1csc(-c2ccccc2)n1 + nitric acid, O[N+](=O)[O-] -> O=Cc1csc(-c2cccc([N+](=O)[O-])c2)n1 + water, O	nitration of the aromatic ring with nitric acid	-123.3	-116.7
CC(C=O)N=[N+]=[N-] + hydrogen, [H][H] -> CC(CO)N=[N+]=[N-]	hydrogenation of the C=O bond	-88.0	-49.1